Bond strengths of Fc1nnsc1F, calculated (isolated molecules, 298.15 K, ±0.4 kcal/mol)

bond: radicals formed | bond dissociation enthalpy (kcal/mol)
C-F: Fc1[c]snn1 + [F] (fluorine atom) | 120.4
C-F: [F] (fluorine atom) + Fc1[c]nns1 | 125.1